Bond lengths and angles, computed (gas phase, atoms numbered as in the SMILES, hydrogens last):

O=[N+]([O-])/C=C\C=N\[SiH3]:

bond,length (Å)
O1=N2,1.223
N2-O3,1.224
N2-C4,1.454
C4=C5,1.336
C5-C6,1.471
C6=N7,1.275
N7-Si8,1.746

angle,value (degrees)
O1-N2-O3,125.0
O1-N2-C4,119.8
O3-N2-C4,115.2
N2-C4-C5,125.7
C4-C5-C6,130.6
C5-C6-N7,117.8
C6-N7-Si8,122.0

O=[N+]([O-])/C=C/C=N/c1ccc(F)cc1:

bond,length (Å)
O1=N2,1.225
N2-O3,1.221
N2-C4,1.453
C4=C5,1.333
C5-C6,1.452
C6=N7,1.278
N7-C8,1.409
C8:C9,1.395
C9:C10,1.387
C10:C11,1.384
C11-F12,1.341
C11:C13,1.383
C13:C14,1.389
C14:C8,1.397

angle,value (degrees)
O1-N2-O3,125.4
O1-N2-C4,115.6
O3-N2-C4,119.0
N2-C4-C5,120.8
C4-C5-C6,121.3
C5-C6-N7,119.5
C6-N7-C8,118.7
N7-C8-C9,117.2
N7-C8-C14,123.2
C9-C8-C14,119.6
C8-C9-C10,120.5
C9-C10-C11,118.5
C10-C11-F12,118.9
C10-C11-C13,122.3